# Computed bond dissociation enthalpy by substituent (gas phase, 298.15 K, ±1.8 kJ/mol)

substituent: molecule | product | bond dissociation enthalpy (kJ/mol)
- methoxy: COC[SiH2]C(N)=O | COC[SiH]C(N)=O + [H] | 383
- H: C[SiH2]C(N)=O | C[SiH]C(N)=O + [H] | 383
- allyl: C=CCC[SiH2]C(N)=O | C=CCC[SiH]C(N)=O + [H] | 382
- benzyl: NC(=O)[SiH2]CCc1ccccc1 | NC(=O)[SiH]CCc1ccccc1 + [H] | 385
- cyclobutyl: NC(=O)[SiH2]CC1CCC1 | NC(=O)[SiH]CC1CCC1 + [H] | 381
- 4-nitrophenyl: NC(=O)[SiH2]Cc1ccc([N+](=O)[O-])cc1 | NC(=O)[SiH]Cc1ccc([N+](=O)[O-])cc1 + [H] | 381

- aminomethyl: CC(CN)CN | [CH3] + NC[CH]CN | 374
- methylthio: CSC(C)CN | CS[CH]CN + [CH3] | 347
- vinyl: C=CC(C)CN | C=C[CH]CN + [CH3] | 319
- isopropyl: CC(C)C(C)CN | CC(C)[CH]CN + [CH3] | 366
- hydroxymethyl: CC(CN)CO | [CH3] + NC[CH]CO | 379
- trifluoromethyl: CC(CN)C(F)(F)F | [CH3] + NC[CH]C(F)(F)F | 383
- benzyl: CC(CN)Cc1ccccc1 | [CH3] + NC[CH]Cc1ccccc1 | 376
- carbamoyl: CC(CN)C(N)=O | [CH3] + NC[CH]C(N)=O | 357

- aminomethyl: CN(C)CCCCCN | CN(C)[CH]CCCCN + [H] | 385
- carbamoyl: CN(C)CCCCC(N)=O | CN(C)[CH]CCCC(N)=O + [H] | 389
- isopropyl: CC(C)CCCCN(C)C | CC(C)CCC[CH]N(C)C + [H] | 384
- methylsulfonyl: CN(C)CCCCS(C)(=O)=O | CN(C)[CH]CCCS(C)(=O)=O + [H] | 388
- ethynyl: C#CCCCCN(C)C | C#CCCC[CH]N(C)C + [H] | 385
- nitro: CN(C)CCCC[N+](=O)[O-] | CN(C)[CH]CCC[N+](=O)[O-] + [H] | 387
- dimethylamino: CN(C)CCCCN(C)C | CN(C)[CH]CCCN(C)C + [H] | 386
- phenyl: CN(C)CCCCc1ccccc1 | CN(C)[CH]CCCc1ccccc1 + [H] | 385